Calculated positions (Å), a relaxed molecule. Atoms in the order of the SMILES, hydrogens last

NC/C=C/C=C/C=C\O

Bonds of each atom but hydrogen, with their lengths:
N1: C2 1.464, H10 1.012, H11 1.010
C2: N1 1.464, C3 1.492, H12 1.093, H13 1.095
C3: C2 1.492, C4 1.342, H14 1.085
C4: C3 1.342, C5 1.447, H15 1.085
C5: C4 1.447, C6 1.348, H16 1.084
C6: C5 1.348, C7 1.445, H17 1.088
C7: C6 1.445, C8 1.342, H18 1.082
C8: C7 1.342, O9 1.358, H19 1.079
O9: C8 1.358, H20 0.959

Angles: N1–C2–C3 110°, C2–C3–C4 124°, C3–C4–C5 124°, C4–C5–C6 124°, C5–C6–C7 124°, C6–C7–C8 126°, C7–C8–O9 127°

20
NC/C=C/C=C/C=C\O
N -3.799 1.214 -1.159
C -2.893 1.473 -0.038
C -1.955 0.324 0.126
C -0.618 0.434 0.112
C 0.282 -0.688 0.269
C 1.626 -0.581 0.254
C 2.526 -1.701 0.404
C 3.866 -1.633 0.395
O 4.625 -0.516 0.250
H -3.276 1.194 -2.025
H -4.482 1.954 -1.240
H -3.510 1.567 0.859
H -2.317 2.399 -0.135
H -2.411 -0.654 0.243
H -0.169 1.413 -0.022
H -0.166 -1.666 0.404
H 2.042 0.415 0.119
H 2.092 -2.684 0.529
H 4.483 -2.511 0.509
H 4.053 0.247 0.150